## Tautomers, computed (gas phase, 298.15 K, from a machine-learned potential, ±2 kJ/mol)

tautomer A	tautomer B	ΔH (A to B) (kJ/mol)	ΔG (A to B) (kJ/mol)
C[Si](C)(CCN)c1nnc[nH]1	C[Si](C)(CCN)c1ncn[nH]1	-20.5	-20.5
C[Si](C)(CCN)c1nnc[nH]1	C[Si](C)(CCN)c1nc[nH]n1	3.7	2.0
C=CCC(=O)OCCc1ccccc1	C=CC=C(O)OCCc1ccccc1	82.7	82.7
O=Cc1nc(CO)c[nH]1	OC=C1N=CC(CO)=N1	62.1	63.1
O=Cc1nc(CO)c[nH]1	O=CC1N=CC(CO)=N1	93.5	92.0
O=Cc1nc(CO)c[nH]1	O=Cc1ncc(CO)[nH]1	2.2	2.1
Oc1ccc2nc(C3CC3)[nH]c2c1	O=C1C=c2[nH]c(C3CC3)nc2=CC1	76.2	73.0
Oc1ccc2nc(C3CC3)[nH]c2c1	O=C1CC=C2N=C(C3CC3)N=C2C1	103.1	100.6
Oc1ccc2nc(C3CC3)[nH]c2c1	OC1=CC2=NC(C3CC3)=NC2=CC1	100.2	100.0
Oc1ccc2nc(C3CC3)[nH]c2c1	OC1=CC=C2N=C(C3CC3)N=C2C1	114.2	113.1
O=C(O)c1cnc2c(n1)CCCCC2	O=C(O)C1=CNC2=CCCCCC2=N1	71.3	71.3
O=C(O)c1cnc2c(n1)CCCCC2	O=C(O)C1C=NC2=CCCCCC2=N1	97.8	98.3
O=C(O)c1cnc2c(n1)CCCCC2	OC(O)=c1cnc2c(n1)CCCCC=2	139.3	138.7
COCOC(=O)C(O)C(=O)OC	COCOC(=O)C(=O)C(O)OC	80.5	77.1
COCOC(=O)C(O)C(=O)OC	COCOC(O)=C(O)C(=O)OC	59.0	59.0
COCOC(=O)C(O)C(=O)OC	COCOC(=O)C(O)=C(O)OC	57.5	59.0
COCOC(=O)C(O)C(=O)OC	COCOC(O)C(=O)C(=O)OC	65.0	64.1